# Enthalpies of isomers, computed (gas phase, 298.15 K)

## C13H14O3 (±0.03 eV)

isomer: ΔH relative to the lowest isomer listed (eV)
- C=C(CO/C=C/Cc1ccccc1)C(=O)O: 0.194
- C=C[C@@H](OC/C=C/C=O)Oc1ccccc1: 1.393
- C=C(CO/C=C\Oc1ccccc1)[C@@H]1CO1: 2.654
- C=C(CO/C=C\OC(C)=O)c1ccccc1: 0.635
- C=C(C=O)CO/C=C\c1ccc(OC)cc1: 1.382
- C=C[C@@H](OC/C=C/c1ccccc1)C(=O)O: 0.378
- C=C(CO/C=C/C(C)=O)Oc1ccccc1: 1.071
- C=C(CO/C=C/C=O)c1ccc(OC)cc1: 1.313
- C=C(CO/C=C\c1ccccc1)C(=O)OC: 0.540
- C=C[C@@H](OC/C=C/C(=O)O)c1ccccc1: 0.300
- C=C(CO/C=C\c1ccc(C)cc1)C(=O)O: 0.000
- C=C(CO/C=C\[C@@H]1CO1)Oc1ccccc1: 2.496

## C15H25N7OS (±0.04 eV)

- CC(=O)[C@@H]1NC[C@@H]2[C@@H]([C@H](C)c3nnn[nH]3)CNC[C@@H]3CCS[C@]32N1: 0.000
- CN[C@@H]1C[C@@]2(Cc3nnns3)N[C@H](NC(=O)[C@H]3NCC[C@H]3C)C[C@@H]12: 0.231

## C15H19N (±0.011 eV)

- C(=N/[C@@H]1CC[C@H]2CC[C@@H]2C1)/c1ccccc1: 0.234
- C(=N\[C@@H]1CC[C@@H]2CC[C@H]2C1)/c1ccccc1: 0.000
- C(=N/[C@@H]1CC[C@@H]2CC[C@@H]2C1)/c1ccccc1: 0.009
- C(=N/[C@@H]1CC[C@H]2CC[C@H]2C1)/c1ccccc1: 0.009

## C11H17F3O (±0.011 eV)

- C[C@@H]1C[C@H](OC(F)(F)F)[C@@H]2CCCC[C@@H]21: 0.123
- C[C@@H]1C[C@@H](OC(F)(F)F)[C@@H]2CCCC[C@@H]21: 0.222
- C[C@@H]1C[C@@H](OC(F)(F)F)[C@H]2CCCC[C@H]21: 0.065
- C[C@@H]1C[C@@H](OC(F)(F)F)[C@@H]2CCCC[C@H]21: 0.000